## Reaction energies, computed (isolated molecules, 298.15 K, from a machine-learned potential, ±0.8 kcal/mol)

{"reaction": "CC(C)c1ccc(Cl)cc1 + O=CO = CC(C(=O)O)c1ccc(Cl)cc1 + C", "delta_h_kcal_per_mol": -8.7}
{"reaction": "O=C(O)C(CCl)c1ccc(Cl)cc1 + Cl = CC(C(=O)O)c1ccc(Cl)cc1 + ClCl", "delta_h_kcal_per_mol": 27.7}
{"reaction": "CC(C(=O)O)c1ccc(Cl)cc1[N+](=O)[O-] + O = CC(C(=O)O)c1ccc(Cl)cc1 + O[N+](=O)[O-]", "delta_h_kcal_per_mol": 25.9}
{"reaction": "CC(C(=O)O)c1ccc(Cl)c(Cl)c1 + Cl = CC(C(=O)O)c1ccc(Cl)cc1 + ClCl", "delta_h_kcal_per_mol": 27.2}
{"reaction": "CC(C)c1ccc(F)cc1 + O=CO = CC(C(=O)O)c1ccc(F)cc1 + C", "delta_h_kcal_per_mol": -8.8}
{"reaction": "CC(C(=O)O)c1ccc(F)c([N+](=O)[O-])c1 + O = CC(C(=O)O)c1ccc(F)cc1 + O[N+](=O)[O-]", "delta_h_kcal_per_mol": 23.1}
{"reaction": "CC(C(=O)O)c1ccc(F)cc1[N+](=O)[O-] + O = CC(C(=O)O)c1ccc(F)cc1 + O[N+](=O)[O-]", "delta_h_kcal_per_mol": 25.9}
{"reaction": "CC(C(=O)O)c1ccc(F)cc1Cl + Cl = CC(C(=O)O)c1ccc(F)cc1 + ClCl", "delta_h_kcal_per_mol": 28.3}
{"reaction": "CC(C(=O)O)c1ccc(N)cc1[N+](=O)[O-] + O = CC(C(=O)O)c1ccc(N)cc1 + O[N+](=O)[O-]", "delta_h_kcal_per_mol": 28.0}
{"reaction": "CC(Cl)(C(=O)O)c1ccc(N)cc1 + Cl = CC(C(=O)O)c1ccc(N)cc1 + ClCl", "delta_h_kcal_per_mol": 26.1}
{"reaction": "Nc1ccc(C(CCl)C(=O)O)cc1 + Cl = CC(C(=O)O)c1ccc(N)cc1 + ClCl", "delta_h_kcal_per_mol": 28.4}
{"reaction": "CC + Nc1ccc(CC(=O)O)cc1 = CC(C(=O)O)c1ccc(N)cc1 + C", "delta_h_kcal_per_mol": -4.3}
{"reaction": "CC(C(=O)O)c1ccc([N+](=O)[O-])c([N+](=O)[O-])c1 + O = CC(C(=O)O)c1ccc([N+](=O)[O-])cc1 + O[N+](=O)[O-]", "delta_h_kcal_per_mol": 18.8}
{"reaction": "CNC(=O)C(C)c1ccc([N+](=O)[O-])cc1 + O = CC(C(=O)O)c1ccc([N+](=O)[O-])cc1 + CN", "delta_h_kcal_per_mol": 7.5}
{"reaction": "COC(=O)C(C)c1ccc([N+](=O)[O-])cc1 + O = CC(C(=O)O)c1ccc([N+](=O)[O-])cc1 + CO", "delta_h_kcal_per_mol": 5.4}
{"reaction": "CCc1ccc([N+](=O)[O-])cc1 + O=C=O = CC(C(=O)O)c1ccc([N+](=O)[O-])cc1", "delta_h_kcal_per_mol": 7.3}
{"reaction": "CC(C(=O)O)c1ccc(Cl)o1 + Cl = CC(C(=O)O)c1ccco1 + ClCl", "delta_h_kcal_per_mol": 26.4}
{"reaction": "CC(C(=O)O)c1occc1[N+](=O)[O-] + O = CC(C(=O)O)c1ccco1 + O[N+](=O)[O-]", "delta_h_kcal_per_mol": 28.2}
{"reaction": "CCc1ccco1 + O=C=O = CC(C(=O)O)c1ccco1", "delta_h_kcal_per_mol": 7.9}
{"reaction": "CNC(=O)C(C)c1ccco1 + O = CC(C(=O)O)c1ccco1 + CN", "delta_h_kcal_per_mol": 8.4}
{"reaction": "CC(C(=O)O)c1ccc(Cl)s1 + Cl = CC(C(=O)O)c1cccs1 + ClCl", "delta_h_kcal_per_mol": 25.3}
{"reaction": "CC(C(=O)O)c1ccc([N+](=O)[O-])s1 + O = CC(C(=O)O)c1cccs1 + O[N+](=O)[O-]", "delta_h_kcal_per_mol": 26.4}
{"reaction": "CC(C(=O)O)c1cc(Cl)cs1 + Cl = CC(C(=O)O)c1cccs1 + ClCl", "delta_h_kcal_per_mol": 27.5}
{"reaction": "CNC(=O)C(C)c1cccs1 + O = CC(C(=O)O)c1cccs1 + CN", "delta_h_kcal_per_mol": 8.3}
{"reaction": "CC(C(=O)O)c1ccncc1[N+](=O)[O-] + O = CC(C(=O)O)c1ccncc1 + O[N+](=O)[O-]", "delta_h_kcal_per_mol": 25.7}
{"reaction": "CC(C(=O)O)c1ccnc(Cl)c1 + Cl = CC(C(=O)O)c1ccncc1 + ClCl", "delta_h_kcal_per_mol": 30.8}
{"reaction": "O=C(O)C(CCl)c1ccncc1 + Cl = CC(C(=O)O)c1ccncc1 + ClCl", "delta_h_kcal_per_mol": 27.4}
{"reaction": "CC(C(=O)O)c1ccncc1Cl + Cl = CC(C(=O)O)c1ccncc1 + ClCl", "delta_h_kcal_per_mol": 28.5}
{"reaction": "CC(C)(C)CC(Cl)(C(=O)O)C(=O)O + Cl = CC(C)(C)CC(C(=O)O)C(=O)O + ClCl", "delta_h_kcal_per_mol": 20.8}
{"reaction": "CNC(=O)C(CC(C)(C)C)C(=O)O + O = CC(C)(C)CC(C(=O)O)C(=O)O + CN", "delta_h_kcal_per_mol": 9.4}
{"reaction": "CC + CC(C)CC(C(=O)O)C(=O)O = CC(C)(C)CC(C(=O)O)C(=O)O + C", "delta_h_kcal_per_mol": -4.5}
{"reaction": "CC(C)(C)C(Cl)C(C(=O)O)C(=O)O + Cl = CC(C)(C)CC(C(=O)O)C(=O)O + ClCl", "delta_h_kcal_per_mol": 26.5}